House of single atoms of Li, Li16, calculated

Start (Å):
Li (-3.66, 0.11, -0.04); Li (-1.99, 0.05, 0.02); Li (-0.25, -0.04, 0.10); Li (1.52, -0.06, 0.01); Li (3.21, 0.07, -0.03); Li (3.61, 1.20, -0.06); Li (3.67, 2.99, 0.02); Li (3.69, 4.77, 0.01); Li (2.74, 6.01, 0.03); Li (1.45, 7.11, -0.02); Li (0.13, 8.40, -0.01); Li (-1.04, 7.54, 0.04); Li (-2.33, 6.26, -0.08); Li (-3.46, 5.07, -0.06); Li (-3.67, 3.49, 0.09); Li (-3.57, 1.73, -0.02)

Relaxed: Li16
Energy released: 811 kcal/mol, ±2%

Heated to 2200 K, 1.5 ps at each temperature: Li7, Li4, Li2 and 3 Li